## Geometry (computed, gas phase, Å, at the energy minimum)

32
C9H20OSSi
C -0.7536 1.5657 2.4617
H -3.1792 -1.3753 1.2145
C -0.3847 -0.1385 -0.0270
H -3.4190 0.3529 0.9719
Si -1.1068 -0.1137 1.7224
C -0.3101 -1.4515 2.7513
H 0.3171 1.7375 2.5761
H 0.7698 -1.3146 2.8218
H -0.9178 0.6374 -0.5890
H 2.0439 -1.9095 -1.6945
H 1.3122 1.1024 0.4421
H -0.4948 -2.4357 2.3191
H -3.4099 -0.3115 2.6060
H 1.7289 1.3917 -3.2305
H -0.0171 -2.4650 -2.8940
C -2.9496 -0.3894 1.6197
H 1.6327 -0.6296 0.5232
C 1.1185 0.1471 -0.0491
H 1.2854 3.3304 -2.0419
H -1.1551 2.3660 1.8382
H 2.8097 0.3429 -1.3291
O 1.5654 2.5723 -1.5276
H -0.4911 -0.7735 -2.9708
H 1.9794 -1.0219 -3.2126
H -1.2110 1.6512 3.4490
S -0.7672 -1.7349 -0.7925
H -0.7131 -1.4462 3.7655
C 0.0627 -1.5063 -2.3824
H 0.1592 1.3369 -2.4166
C 1.7327 0.1984 -1.4521
C 1.5237 -1.1076 -2.2216
C 1.2390 1.3915 -2.2512
SMILES: C[Si](C)(C)[C@H]1C[C@H](CO)CCS1